Distorted molecules: calculated positions (Å) and forces (kJ/mol/Å, ±0.9); atoms in the order of the SMILES, hydrogens last

## C=CC[C@@](N)(C#N)CS(C)(=O)=O

Energy above the relaxed shape: 928.5 kJ/mol

Positions:
C1 -1.728 1.862 -2.607
C2 -1.836 1.073 -1.867
C3 -0.779 0.112 -1.572
C4 0.023 0.144 -0.153
N5 0.548 1.483 -0.199
C6 -1.112 0.161 0.949
N7 -1.909 0.009 1.513
C8 1.166 -0.632 -0.106
S9 1.978 -0.954 1.587
C10 0.875 -1.943 2.606
O11 1.899 0.265 2.272
O12 3.158 -1.566 1.247
H13 -0.671 2.187 -3.318
H14 -2.497 2.574 -2.781
H15 -2.753 0.878 -1.289
H16 0.018 0.312 -2.259
H17 -1.015 -1.174 -1.681
H18 -0.113 2.163 -0.401
H19 0.983 1.709 0.717
H20 0.745 -1.894 -0.342
H21 1.911 -0.385 -0.677
H22 0.964 -2.989 2.071
H23 -0.099 -1.681 2.652
H24 1.427 -1.919 3.487

Forces:
C1 510.4 2161.1 -2037.0
C2 -316.5 -2051.3 1912.6
C3 186.2 -564.9 128.0
C4 -585.9 555.2 -62.3
N5 251.4 49.3 170.0
C6 2842.6 291.6 -2057.0
N7 -2674.1 -451.4 1923.9
C8 -264.0 -982.4 481.4
S9 -562.6 142.6 -154.8
C10 343.1 -385.5 -396.5
O11 72.3 278.1 127.4
O12 360.4 -220.1 -35.9
H13 -296.3 -130.7 217.0
H14 -47.7 58.3 -47.7
H15 19.0 33.8 -23.6
H16 54.8 -18.2 -50.5
H17 5.4 369.0 2.2
H18 -145.8 132.6 -35.3
H19 -31.4 -5.2 -91.4
H20 154.7 328.8 31.9
H21 377.5 136.9 -332.6
H22 -31.9 156.9 145.6
H23 -272.4 137.3 12.8
H24 50.9 -21.6 171.6

Bond to hydrogen, length, relaxed length, force on H away from its neighbour:
C1–H13 1.315 1.081 -387.9
C1–H14 1.062 1.080 81.4
C2–H15 1.101 1.084 -34.2
C3–H16 1.071 1.090 69.8
C3–H17 1.312 1.090 -362.8
N5–H18 0.970 1.012 199.7
N5–H19 1.039 1.013 -94.9
C8–H20 1.351 1.090 -360.9
C8–H21 0.971 1.090 520.3
C10–H22 1.178 1.087 -207.8
C10–H23 1.010 1.085 299.0
C10–H24 1.040 1.088 171.9

## F[C@@H]1C=CCC[C@@H]1c1ccc(C(F)(F)F)cc1

Energy above the relaxed shape: 13.9 kJ/mol

Positions:
F1 -1.444 -1.546 1.383
C2 -2.043 -0.647 0.489
C3 -3.219 -1.327 -0.140
C4 -3.204 -1.775 -1.397
C5 -2.011 -1.667 -2.299
C6 -0.743 -1.337 -1.522
C7 -1.018 -0.193 -0.546
C8 0.227 0.379 0.079
C9 1.163 -0.434 0.726
C10 2.309 0.113 1.283
C11 2.538 1.484 1.195
C12 3.763 2.061 1.837
F13 4.842 1.295 1.634
F14 3.619 2.174 3.167
F15 4.050 3.282 1.373
C16 1.622 2.305 0.557
C17 0.474 1.749 0.004
H18 -2.362 0.202 1.095
H19 -4.098 -1.459 0.479
H20 -4.094 -2.242 -1.799
H21 -2.185 -0.955 -2.991
H22 -1.890 -2.600 -2.851
H23 -0.416 -2.215 -0.963
H24 0.063 -1.061 -2.202
H25 -1.508 0.613 -1.103
H26 0.990 -1.497 0.804
H27 3.026 -0.522 1.783
H28 1.803 3.368 0.484
H29 -0.238 2.390 -0.499

Forces:
F1 0.1 -0.1 0.9
C2 -0.7 -1.6 -2.0
C3 -0.9 0.1 0.7
C4 0.2 -3.6 8.1
C5 57.0 -233.5 219.8
C6 2.0 -5.7 2.9
C7 -1.9 -1.9 -1.1
C8 2.6 0.6 0.5
C9 0.0 2.5 0.0
C10 -0.3 -1.4 0.0
C11 3.2 -0.9 2.8
C12 -1.2 1.0 -0.7
F13 0.0 -0.7 -0.1
F14 0.1 -0.2 -0.5
F15 -0.3 -0.7 0.4
C16 -2.6 4.7 -1.7
C17 -0.6 -1.5 0.8
H18 -0.6 0.6 0.3
H19 0.2 1.2 -0.2
H20 -1.1 -0.5 -0.3
H21 -58.6 245.5 -237.0
H22 1.5 -4.5 6.1
H23 1.6 1.5 0.2
H24 -0.7 0.1 0.4
H25 0.7 1.0 0.4
H26 -0.4 -0.4 -0.4
H27 0.3 0.1 -0.7
H28 -0.1 -2.1 0.6
H29 0.7 0.1 -0.2

Bond to hydrogen, length, relaxed length, force on H away from its neighbour:
C2–H18 1.091 1.091 0.8
C3–H19 1.083 1.083 -0.4
C4–H20 1.082 1.082 1.2
C5–H21 1.008 1.096 346.2
C5–H22 1.091 1.091 0.9
C6–H23 1.091 1.091 -0.6
C6–H24 1.090 1.090 -0.7
C7–H25 1.095 1.095 0.2
C9–H26 1.080 1.080 0.4
C10–H27 1.080 1.080 -0.2
C16–H28 1.081 1.081 -2.1
C17–H29 1.082 1.082 -0.3

## CC1=CCCC1

Energy above the relaxed shape: 630.3 kJ/mol

Positions:
C1 -0.726 2.013 0.082
C2 -0.339 0.800 -0.061
C3 -1.002 -0.460 -0.328
C4 -0.315 -1.608 -0.258
C5 1.179 -1.285 0.056
C6 1.083 0.015 0.536
H7 -0.103 2.880 -0.635
H8 -0.747 2.406 1.132
H9 -1.890 2.183 -0.115
H10 -2.241 -0.354 -0.703
H11 -0.493 -2.441 -1.065
H12 -0.692 -2.160 0.438
H13 1.784 -1.140 -1.053
H14 1.577 -1.818 0.631
H15 1.190 0.118 1.621
H16 1.845 0.934 0.279

Forces:
C1 -409.1 1151.5 -0.5
C2 314.4 -1562.7 2.4
C3 -559.1 980.3 -209.6
C4 436.5 -440.9 -411.0
C5 -469.3 582.7 -1318.3
C6 59.4 977.5 118.1
H7 -158.7 -220.5 195.8
H8 78.5 -18.0 -62.0
H9 219.0 -45.0 -31.8
H10 357.9 -63.1 103.2
H11 56.8 188.2 38.7
H12 -200.6 -320.0 499.8
H13 -144.7 -111.6 285.6
H14 580.0 -816.4 771.1
H15 -84.4 -21.4 20.9
H16 -76.8 -260.6 -2.5

Bond to hydrogen, length, relaxed length, force on H away from its neighbour:
C1–H7 1.286 1.092 -334.7
C1–H8 1.121 1.092 -65.8
C1–H9 1.193 1.088 -214.9
C3–H10 1.299 1.082 -376.4
C4–H11 1.173 1.090 -168.8
C4–H12 0.965 1.095 621.9
C5–H13 1.272 1.090 -330.7
C5–H14 0.879 1.089 1261.7
C6–H15 1.095 1.095 10.4
C6–H16 1.221 1.091 -243.5

## CCC(=S)OC(C)=O

Energy above the relaxed shape: 260.0 kJ/mol

Positions:
C1 -2.004 -0.774 -0.723
C2 -1.409 0.645 -1.144
C3 0.093 0.657 -0.668
S4 1.439 0.787 -1.801
O5 0.204 0.782 0.770
C6 1.428 0.743 1.206
C7 1.915 -0.562 1.490
O8 1.901 1.762 1.685
H9 -1.434 -1.522 -1.176
H10 -1.974 -0.779 0.338
H11 -2.968 -0.703 -1.171
H12 -1.524 0.668 -2.354
H13 -2.029 1.305 -0.681
H14 1.479 -1.202 2.060
H15 3.030 -0.500 1.667
H16 2.012 -1.046 0.350

Forces:
C1 52.8 284.5 -66.8
C2 250.7 -383.6 -273.3
C3 54.6 172.4 -132.0
S4 -277.7 -55.8 282.8
O5 -367.5 -31.5 -518.9
C6 207.5 293.8 432.1
C7 679.7 46.7 -738.9
O8 -2.3 -87.1 -115.8
H9 73.4 -130.9 -44.4
H10 -35.9 -52.4 79.9
H11 -97.3 -59.1 20.4
H12 76.1 40.7 297.4
H13 -109.3 231.4 115.7
H14 -314.2 -336.3 351.7
H15 -130.4 2.0 47.1
H16 -60.1 65.0 263.1

Bond to hydrogen, length, relaxed length, force on H away from its neighbour:
C1–H9 1.044 1.089 153.1
C1–H10 1.061 1.087 79.1
C1–H11 1.065 1.088 75.5
C2–H12 1.216 1.085 -302.4
C2–H13 1.017 1.090 269.5
C7–H14 0.962 1.089 574.8
C7–H15 1.131 1.084 -121.1
C7–H16 1.242 1.087 -271.5